Calculated positions (Å) and forces (eV/Å, ±0.009), a distorted molecule. Atoms in the order of the SMILES, hydrogens last

C/C(=C/O)CF:

Energy above the relaxed shape: 1.425 eV

{"atoms": ["C", "C", "C", "O", "C", "F", "H", "H", "H", "H", "H", "H", "H"],
 "positions": [[-0.82, -1.35, -0.199], [-0.019, -0.114, 0.08], [1.314, -0.215, 0.562], [2.161, 0.726, 0.837], [-0.64, 1.078, -0.273], [0.134, 2.277, -0.064], [-0.134, -2.235, -0.061], [-1.059, -1.39, -1.346], [-1.668, -1.379, 0.183], [1.679, -1.187, 0.675], [1.725, 1.527, 0.627], [-1.658, 1.214, 0.265], [-0.911, 1.204, -1.381]],
 "forces": [[8.315, -0.443, -6.198], [4.726, -2.508, 1.821], [-5.174, -1.005, -1.926], [1.781, 0.508, 0.623], [-3.477, 4.415, -1.751], [-0.332, -1.023, 0.419], [-1.203, 0.707, 0.286], [0.494, 0.14, 1.662], [-7.323, -0.563, 4.158], [0.637, -1.312, 0.422], [-0.416, 1.721, -0.226], [1.585, 0.042, -0.56], [0.388, -0.679, 1.272]]}